Bonds broken and formed (computed, gas phase, 298.15 K, bond dissociation enthalpies in kJ/mol, from a machine-learned potential, ±3 kJ/mol)

COC(=O)c1nc2ccc(C(F)(F)F)cc2[nH]1 + methane (C) -> Cc1nc2ccc(C(F)(F)F)cc2[nH]1 + methyl formate (COC=O); broken C-C in COC(=O)c1nc2ccc(C(F)(F)F)cc2[nH]1 460.9, C-H in methane (C) 438.0; formed C-C in Cc1nc2ccc(C(F)(F)F)cc2[nH]1 462.2, C-H in methyl formate (COC=O) 415.9; ΔH 898.9 - 878.1 = 20.8 kJ/mol